# Reaction enthalpies from bond strengths (computed, gas phase, 298.15 K, bond dissociation enthalpies in kJ/mol, ±3 kJ/mol)

CC(CCc1ccccc1)C[N+](=O)[O-] + CCl (chloromethane) -> C (methane) + O=[N+]([O-])CC(CCl)CCc1ccccc1; broken H-C in CC(CCc1ccccc1)C[N+](=O)[O-] 426, C-Cl in CCl (chloromethane) 350; formed H-C in C (methane) 438, C-Cl in O=[N+]([O-])CC(CCl)CCc1ccccc1 356; ΔH 776 - 794 = -18 kJ/mol